Heats of reaction, computed (isolated molecules, 298.15 K, ±0.4 to 0.9 kcal/mol)

reaction: heat of reaction (kcal/mol)
C=Cc1nc2ccc(C(C)C)cc2[nH]1 + O → CC(C)c1ccc2nc(C(C)O)[nH]c2c1: -10.4
C=Cc1nc2ccc(C(C)C)cc2[nH]1 + Cl → CC(C)c1ccc2nc(CCCl)[nH]c2c1: -13.5
C=Cc1nc2ccc(C(C)C)cc2[nH]1 + C=CC=C → CC(C)c1ccc2nc(C3CC=CCC3)[nH]c2c1: -37.8
C=Cc1nc2ccc(C(C)C)cc2[nH]1 + O → CC(C)c1ccc2nc(CCO)[nH]c2c1: -10.1
C=Cc1nc2ccc(C(C)C)cc2[nH]1 + C → C=Cc1nc2ccc(CC)cc2[nH]1 + CC: 3.8
C=Cc1nc2ccc(C(C)C)cc2[nH]1 + [H][H] → CCc1nc2ccc(C(C)C)cc2[nH]1: -28.4
C=Cc1nc2ccc(C(C)C)cc2[nH]1 + ClCl → C=Cc1nc2ccc(C(C)C)c(Cl)c2[nH]1 + Cl: -29.8
C=Cc1nc2ccc(C(C)C)cc2[nH]1 + BrBr → CC(C)c1ccc2nc(C(Br)CBr)[nH]c2c1: -25.2
SCCc1cccc(S)c1 + ClCl → Sc1cccc(CC(S)Cl)c1 + Cl: -27.9
SCCc1cccc(S)c1 + O[N+](=O)[O-] → O=[N+]([O-])c1ccc(CCS)cc1S + O: -27.4
SCCc1cccc(S)c1 + C → CCS + Cc1cccc(S)c1: 3.6
SCCc1cccc(S)c1 + ClCl → SCCc1cc(S)ccc1Cl + Cl: -28.9
SCCc1cccc(S)c1 + C → CCc1cccc(S)c1 + CS: 4.4
SCCc1cccc(S)c1 + ClCl → SCC(Cl)c1cccc(S)c1 + Cl: -29.6
SCCc1cccc(S)c1 + O[N+](=O)[O-] → O=[N+]([O-])c1cc(S)cc(CCS)c1 + O: -29.9
SCCc1cccc(S)c1 + ClCl → SCCc1cccc(S)c1Cl + Cl: -29.3
N#CC#CCF + ClCl → N#CC#CC(F)Cl + Cl: -25.8
N#CC#CCF + C → C#N + CC#CCF: 3.6
N#CC#CCF + C → CC#CC#N + CF: -2.0
N#CC#CCF + O → NC(=O)C#CCF: -17.4
N#CC#CCF + [H][H] → N#CC=CCF: -46.1
C=C(Cl)C=CC#CC + Br → C=C(Cl)CC(Br)C#CC: -9.2
C=C(Cl)C=CC#CC + C → C=CCl + CC#CC=CC: 9.0
C=C(Cl)C=CC#CC + BrBr → C=C(Cl)C(Br)C(Br)C#CC: -17.1
C=C(Cl)C=CC#CC + Br → CC#CC=CC(Cl)CBr: -12.5
C=C(Cl)C=CC#CC + [H][H] → C=C(Cl)C=CC=CC: -41.1
C=C(Cl)C=CC#CC + ClCl → C=C(Cl)C=CC#CCCl + Cl: -23.8
C=C(Cl)C=CC#CC + BrBr → CC#CC=CC(Cl)(Br)CBr: -19.3
C=C(Cl)C=CC#CC + C=CC=C → CC#CC=CC1(Cl)CC=CCC1: -37.3
COC(=O)CC(O)S + ClCl → O=C(CC(O)S)OCCl + Cl: -25.9
COC(=O)CC(O)S → COC(=O)C=CS + O: 7.8
COC(=O)CC(O)S + O → CO + O=C(O)CC(O)S: 5.3
COC(=O)CC(O)S + C → CC(O)S + COC(C)=O: 2.5
COC(=O)CC(O)S + ClCl → COC(=O)CC(O)(S)Cl + Cl: -30.2
COC(=O)CC(O)S + C → CCC(O)S + COC=O: 9.5
COC(=O)CC(O)S → COC(=O)CC(=O)S + [H][H]: 12.9
CC1CCN(CN)CC1 + ClCl → CC1CCN(C(N)Cl)CC1 + Cl: -37.6
CC1CCN(CN)CC1 + ClCl → CC1CCN(CN)C(Cl)C1 + Cl: -37.0